# Isomers (computed, gas phase, 298.15 K)

## C7H11NOS (±0.5 kcal/mol)

isomer: ΔH relative to the lowest isomer listed (kcal/mol)
CSCC(=O)/N=C/C1CC1: 22.3
C=CC[C@@H]1C(=O)N[C@H]1SC: 14.5
CSc1coc(C(C)C)n1: 0.0

## C10H13N7O2S2 (±0.3 kcal/mol)

NCNN(/C(=N/c1cccnc1)S(N)(=O)=O)c1cnsc1: 0.2
NCNN(/C(=N\c1cccnc1)S(N)(=O)=O)c1cnsc1: 0.0

## C6H12N2O (±0.19 kcal/mol)

C=CC/C(=N/CN)OC: 3.9
C=CC/C(=N\CN)OC: 0.0

## C7H9NO3 (±0.2 kcal/mol)

CO[C@H]1C=C[C@H]([N+](=O)[O-])C=C1: 0.2
CO[C@H]1C=C[C@@H]([N+](=O)[O-])C=C1: 0.0